**Calculated geometry (gas phase, Å, at the energy minimum)**

23
C9H12O2
C -2.56 -1.06 -1.90
H -3.23 -1.87 -2.13
C -0.39 -0.61 -0.60
H -3.81 -0.38 -0.19
H 0.38 -1.91 0.83
H 1.65 1.30 -0.96
H 3.39 0.75 -0.85
H -0.21 0.24 -1.26
C -2.91 -0.16 -0.75
C 2.40 0.73 -0.43
O 0.22 1.99 1.01
H -2.07 -0.61 -2.75
H -1.94 -2.01 0.00
C -1.76 -1.14 -0.62
C 2.27 0.76 1.06
H 2.73 -1.26 0.39
O 1.22 1.61 2.97
H -2.65 0.88 -0.82
H 3.15 0.73 1.68
H 0.44 2.11 3.25
C 0.59 -1.07 0.17
C 1.96 -0.52 0.26
C 1.13 1.51 1.63

Structure: O=C(O)[C@@H]1C[C@@H]1/C=C/C1CC1